Geometry, calculated (isolated molecules, Å, at the energy minimum):

19
C10H8S
C 2.353 1.179 0.573
H -0.032 0.665 1.516
H -2.827 -1.191 -2.106
C -2.215 -0.792 -1.310
C 1.371 -0.980 -0.153
C 2.235 -0.249 0.864
H -2.410 1.215 1.412
H 3.222 -0.706 0.856
H 2.555 3.381 0.077
C -0.057 -0.610 -0.227
H -0.429 -1.771 -1.987
S 2.051 -2.136 -1.078
C -0.871 -1.118 -1.249
H -3.827 0.300 -0.399
C 2.458 2.350 0.309
C -1.983 0.561 0.665
C -2.778 0.047 -0.351
H 1.815 -0.386 1.863
C -0.632 0.241 0.725

Structure: C#CCC(=S)c1ccccc1